Effects of one substituent, calculated (gas phase, 298.15 K, from a machine-learned potential, ±2 kJ/mol)

**Bond dissociation enthalpy**

| substituent | molecule | product | bond dissociation enthalpy (kJ/mol) |
| --- | --- | --- | --- |
| hydroxy | CS(=O)(=O)CC(O)CN | CS(=O)(=O)C[C](O)CN + [H] | 380 |
| isopropenyl | C=C(C)C(CN)CS(C)(=O)=O | C=C(C)[C](CN)CS(C)(=O)=O + [H] | 361 |
| methylthio | CSC(CN)CS(C)(=O)=O | CS[C](CN)CS(C)(=O)=O + [H] | 380 |
| H | CS(=O)(=O)CCCN | CS(=O)(=O)C[CH]CN + [H] | 409 |
| aminomethyl | CS(=O)(=O)CC(CN)CN | CS(=O)(=O)C[C](CN)CN + [H] | 390 |
| methylsulfonyl | CS(=O)(=O)CC(CN)S(C)(=O)=O | CS(=O)(=O)C[C](CN)S(C)(=O)=O + [H] | 399 |
| methyl | CC(CN)CS(C)(=O)=O | C[C](CN)CS(C)(=O)=O + [H] | 396 |
| cyclobutyl | CS(=O)(=O)CC(CN)C1CCC1 | CS(=O)(=O)C[C](CN)C1CCC1 + [H] | 402 |
| vinyl | C=CC(CN)CS(C)(=O)=O | C=C[C](CN)CS(C)(=O)=O + [H] | 350 |

| substituent | molecule | product | bond dissociation enthalpy (kJ/mol) |
| --- | --- | --- | --- |
| methoxy | COCOC(=O)NCN(C)C | COCOC([NH])=O + [CH2]N(C)C | 381 |
| isopropyl | CC(C)COC(=O)NCN(C)C | CC(C)COC([NH])=O + [CH2]N(C)C | 380 |
| dimethylamino | CN(C)CNC(=O)OCN(C)C | [CH2]N(C)C + CN(C)COC([NH])=O | 378 |
| cyclopropyl | CN(C)CNC(=O)OCC1CC1 | [CH2]N(C)C + [NH]C(=O)OCC1CC1 | 379 |
| ethynyl | C#CCOC(=O)NCN(C)C | C#CCOC([NH])=O + [CH2]N(C)C | 383 |
| carbamoyl | CN(C)CNC(=O)OCC(N)=O | [CH2]N(C)C + [NH]C(=O)OCC(N)=O | 385 |
| benzyl | CN(C)CNC(=O)OCCc1ccccc1 | [CH2]N(C)C + [NH]C(=O)OCCc1ccccc1 | 381 |
| acetamido | CC(=O)NCOC(=O)NCN(C)C | CC(=O)NCOC([NH])=O + [CH2]N(C)C | 386 |
| fluoro | CN(C)CNC(=O)OCF | [CH2]N(C)C + [NH]C(=O)OCF | 387 |
| chloro | CN(C)CNC(=O)OCCl | [CH2]N(C)C + [NH]C(=O)OCCl | 386 |
| formyl | CN(C)CNC(=O)OCC=O | [CH2]N(C)C + [NH]C(=O)OCC=O | 383 |
| methylsulfonyl | CN(C)CNC(=O)OCS(C)(=O)=O | [CH2]N(C)C + CS(=O)(=O)COC([NH])=O | 390 |
| mercapto | CN(C)CNC(=O)OCS | [CH2]N(C)C + [NH]C(=O)OCS | 384 |
| vinyl | C=CCOC(=O)NCN(C)C | C=CCOC([NH])=O + [CH2]N(C)C | 381 |
| nitro | CN(C)CNC(=O)OC[N+](=O)[O-] | [CH2]N(C)C + [NH]C(=O)OC[N+](=O)[O-] | 393 |
| acetoxy | CC(=O)OCOC(=O)NCN(C)C | CC(=O)OCOC([NH])=O + [CH2]N(C)C | 387 |
| aminomethyl | CN(C)CNC(=O)OCCN | [CH2]N(C)C + [NH]C(=O)OCCN | 381 |
| tert-butyl | CN(C)CNC(=O)OCC(C)(C)C | [CH2]N(C)C + CC(C)(C)COC([NH])=O | 377 |
| hydroxymethyl | CN(C)CNC(=O)OCCO | [CH2]N(C)C + [NH]C(=O)OCCO | 388 |
| cyano | CN(C)CNC(=O)OCC#N | [CH2]N(C)C + N#CCOC([NH])=O | 388 |

**Proton affinity**

| substituent | molecule | product | proton affinity (kJ/mol) |
| --- | --- | --- | --- |
| hydroxymethyl | CC(=S)CCO | CC(=[SH+])CCO | 869 |
| 2-oxopropyl | CC(=O)CCC(C)=S | CC(=O)CCC(C)=[SH+] | 869 |
| hydroxy | CC(=S)CO | CC(=[SH+])CO | 833 |
| H | CC(C)=S | CC(C)=[SH+] | 841 |
| fluoro | CC(=S)CF | CC(=[SH+])CF | 823 |
| trimethylsilyl | CC(=S)C[Si](C)(C)C | CC(=[SH+])C[Si](C)(C)C | 896 |